Reaction thermochemistry (calculated, isolated molecules, 298.15 K, ±0.7 kcal/mol)

{"reaction": "CON1CC(C(C)=O)CC1=O + chlorine, ClCl = CON1CC(C(C)=O)C(Cl)C1=O + hydrogen chloride, Cl", "type": "chlorination of a saturated carbon", "reaction_enthalpy_kcal_per_mol": -26.3}
{"reaction": "CON1CC(C(C)=O)CC1=O + water, O = CON1CC(C(C)(O)O)CC1=O", "type": "hydration of the carbonyl group", "reaction_enthalpy_kcal_per_mol": -6.4}
{"reaction": "CON1CC(C(C)=O)CC1=O + hydrogen cyanide, C#N = CON1CC(C(C)(O)C#N)CC1=O", "type": "addition of hydrogen cyanide to the carbonyl group", "reaction_enthalpy_kcal_per_mol": -11.3}
{"reaction": "CON1CC(C(C)=O)CC1=O + chlorine, ClCl = CON1C(=O)CC(C(C)=O)C1Cl + hydrogen chloride, Cl", "type": "chlorination of a saturated carbon", "reaction_enthalpy_kcal_per_mol": -31.3}